Tautomeric equilibria, computed (isolated molecules, 298.15 K, ±1.4 to 3 kJ/mol):

tautomer A	tautomer B	ΔH (A to B) (kJ/mol)	ΔG (A to B) (kJ/mol)
C=C(OCS(N)(=O)=O)c1ncn[nH]1	CC(OCS(N)(=O)=O)=C1N=CN=N1	68	67
C=C(OCS(N)(=O)=O)c1ncn[nH]1	C=C(OCS(N)(=O)=O)c1nc[nH]n1	-1	4
C=C(OCS(N)(=O)=O)c1ncn[nH]1	C=C(OCS(N)(=O)=O)c1nnc[nH]1	20	22
NCC=CC=C=O	NCC=CC#CO	131	126
C#CCOC(=O)C(O)Br	C#CCOC(O)C(=O)Br	42	42
C#CCOC(=O)C(O)Br	C#CCOC(O)=C(O)Br	123	122
CCNC(=O)OCBr	CCN=C(O)OCBr	84	83
O=CCC=CC(F)(F)F	OC=CC=CC(F)(F)F	10	11
NC(=O)c1cccc2ccc(Br)cc12	N=C(O)c1cccc2ccc(Br)cc12	50	51
CN(CCl)C(=O)C[N+](=O)[O-]	CN(CCl)C(O)=C[N+](=O)[O-]	21	27
CN(CCl)C(=O)C[N+](=O)[O-]	CN(CCl)C(O)=C=[N+]([O-])O	218	219
CN(CCl)C(=O)C[N+](=O)[O-]	CN(CCl)C(=O)C=[N+]([O-])O	17	23
CSCNS(=O)(=O)c1cccc(C(C)=O)c1	C=C(O)c1cccc(S(=O)(=O)NCSC)c1	50	52
CSc1cc2cccc(C(=O)O)c2[nH]1	CSC1=CC2=CC=CC(C(=O)O)C2=N1	159	159
CC(=O)Nc1ccc(O)nc1	CC(=O)Nc1ccc(=O)[nH]c1	5	4
CC(=O)Nc1ccc(O)nc1	C=C(O)Nc1ccc(O)nc1	101	103
CC(=O)Nc1ccc(O)nc1	C=C(O)Nc1ccc(=O)[nH]c1	113	116
COCC(=O)C=CCC#N	COC=C(O)C=CCC#N	18	19
COCC(=O)C=CCC#N	COCC(O)=CC=CC#N	6	10
COCC(=O)C=CCC#N	COCC(=O)CC=CC#N	-5	-4
COCC(=O)C=CCC#N	COC=C(O)CC=CC#N	24	26